# Calculated enthalpies of homolysis of O=S(=O)(c1ccccc1)C1CCCCN1 (isolated molecules, 298.15 K, some bonds left out, ±3 kJ/mol)

| bond | radicals formed | enthalpy of homolysis (kJ/mol) |
| --- | --- | --- |
| C-S | O=[S](=O)c1ccccc1 + [CH]1CCCCN1 | 277 |
| C-S | O=[S](=O)C1CCCCN1 + phenyl radical ([c]1ccccc1) | 318 |
| C-H | O=S(=O)([C]1CCCCN1)c1ccccc1 + hydrogen atom ([H]) | 361 |
| C-H | O=S(=O)(c1ccccc1)C1CCC[CH]N1 + hydrogen atom ([H]) | 387 |
| N-H | O=S(=O)(c1ccccc1)C1CCCC[N]1 + hydrogen atom ([H]) | 407 |
| C-H | O=S(=O)(c1ccccc1)C1C[CH]CCN1 + hydrogen atom ([H]) | 417 |
| C-H | O=S(=O)(c1ccccc1)C1CC[CH]CN1 + hydrogen atom ([H]) | 421 |
| C-H | O=S(=O)(c1cc[c]cc1)C1CCCCN1 + hydrogen atom ([H]) | 472 |
| C-H | O=S(=O)(c1c[c]ccc1)C1CCCCN1 + hydrogen atom ([H]) | 473 |
| C-H | O=S(=O)(c1[c]cccc1)C1CCCCN1 + hydrogen atom ([H]) | 479 |